Computed tautomeric equilibria (isolated molecules, 298.15 K, ±0.013 to 0.03 eV)

| tautomer A | tautomer B | ΔH (A to B) (eV) | ΔG (A to B) (eV) |
| --- | --- | --- | --- |
| O=C(CC1CCCNC1)C1CCSCC1 | OC(=CC1CCCNC1)C1CCSCC1 | 0.190 | 0.201 |
| O=C(CC1CCCNC1)C1CCSCC1 | OC(CC1CCCNC1)=C1CCSCC1 | 0.499 | 0.473 |
| O=CC1CCC(Cl)C1 | OC=C1CCC(Cl)C1 | 0.319 | 0.324 |
| O=C(O)CCO | OCC=C(O)O | 1.078 | 1.067 |